# Calculated dissociation curves (isolated molecules, molecules kept rigid in the shapes that they have in contact, zero with the same shapes far apart, from a machine-learned potential, ±0.4 kJ/mol)

## OC[P@@H]CCl and Nc1ccccc1, H···N

distance (Å): interaction energy (kJ/mol)
- 1.56: -12.6
- 1.76: -27.9
- 1.96: -31.2
- 2.16: -29.4
- 2.36: -25.8
- 2.66: -20.0
- 2.96: -15.1
- 3.46: -9.5
- 3.96: -6.2
- 4.96: -3.0
- 5.96: -1.6
- 7.96: -0.7

## CSSCCO and CC(N)=O, S···O

- 2.93: -19.8
- 3.13: -40.2
- 3.33: -44.8
- 3.53: -42.2
- 3.73: -36.9
- 4.03: -28.2
- 4.33: -20.7
- 4.83: -12.0
- 5.33: -6.9
- 6.33: -2.4
- 7.33: -0.9
- 9.33: -0.1

## NC[C@@H](O)CO and CCO, O···H

- 1.49: -11.4
- 1.69: -28.5
- 1.89: -32.2
- 2.09: -30.2
- 2.29: -26.3
- 2.59: -20.2
- 2.89: -15.0
- 3.39: -9.2
- 3.89: -5.7
- 4.89: -2.6
- 5.89: -1.3
- 7.89: -0.5